Calculated isomers (gas phase, 298.15 K, from a machine-learned potential, ±0.2 kcal/mol):

C11H18:

isomer,relative enthalpy (kcal/mol)
CC(C)(C)[C@@H]1C=C[C@H](C)C=C1,0.0
CC(C)(C)[C@@H]1C=C[C@@H](C)C=C1,0.0

C14H24S:

isomer,relative enthalpy (kcal/mol)
C1CC[C@H]2[C@H](C1)CCS[C@H]1CCCC[C@H]21,0.0
C1CC[C@H]2[C@H](C1)CCS[C@@H]1CCCC[C@@H]21,1.2
C1CC[C@H]2[C@H](C1)CCS[C@@H]1CCCC[C@H]21,2.2
C1CC[C@H]2[C@@H](C1)CCS[C@H]1CCCC[C@H]21,3.4

C9H10O4S2:

isomer,relative enthalpy (kcal/mol)
CS(=O)(=O)C(=O)/C=C/[C@H](O)c1cccs1,0.0
CS(=O)(=O)C(=O)/C=C\[C@H](O)c1cccs1,2.0

C7H9FO:

isomer,relative enthalpy (kcal/mol)
C=C/C=C(\C)C(=O)CF,0.0
C=C/C=C(/C)C(=O)CF,2.7